## Geometry and vibrations (computed, isolated molecules, Å, at the energy minimum)

### C=CCC[C@H](Cl)c1ccc(C)cc1, C12H15Cl

28
C=CCC[C@H](Cl)c1ccc(C)cc1
C -0.201 -3.198 -0.868
H 2.768 -2.106 -0.433
C -1.338 1.577 1.762
C -1.282 0.288 -0.288
H -0.604 -2.847 0.073
H 0.412 2.765 2.121
C -0.067 2.066 1.448
C 2.001 -0.437 -1.524
H -2.798 1.307 3.317
H 1.326 -1.406 0.287
H 2.467 -0.713 -2.471
C 0.697 0.291 -1.821
H 1.564 2.077 0.060
C -0.016 0.774 -0.591
H -0.762 -3.952 -1.402
C 0.949 -2.722 -1.343
C -1.934 0.683 0.877
C 0.586 1.673 0.290
C 1.786 -1.684 -0.662
H -2.564 2.981 2.826
H 2.681 0.249 -1.018
H -1.760 -0.411 -0.962
H 1.321 -3.093 -2.294
H -1.353 2.186 3.824
C -2.052 2.034 3.002
H -2.919 0.291 1.098
Cl 1.058 1.679 -2.919
H 0.032 -0.353 -2.391

Vibrational wavenumbers, cm⁻¹: 29, 34, 45, 74, 91, 127, 166, 176, 203, 292, 327, 361, 381, 411, 421, 448, 524, 541, 646, 651, 706, 732, 783, 825, 843, 852, 869, 897, 940, 964, 973, 985, 1009, 1019, 1038, 1042, 1065, 1092, 1120, 1136, 1202, 1219, 1230, 1235, 1244, 1273, 1317, 1325, 1338, 1357, 1370, 1390, 1418, 1447, 1459, 1486, 1494, 1496, 1502, 1555, 1625, 1665, 1694, 3034, 3039, 3048, 3082, 3094, 3106, 3111, 3128, 3133, 3143, 3170, 3170, 3186, 3188, 3234
Zero-point energy: 622.3 kJ/mol
Entropy at 298.15 K (vibrations below 60 cm^-1 counted as 60): 490.6 J/(mol K)
Rotational constants (GHz): 0.867, 0.487, 0.364

### O=C(Nc1ccc[nH]1)c1ccccc1, C11H10N2O

24
O=C(Nc1ccc[nH]1)c1ccccc1
O -1.484 0.991 0.537
H 2.245 -0.302 0.384
C -0.222 -0.267 2.720
H 3.527 -1.104 2.314
C -0.326 -0.007 -3.387
C -0.466 0.337 0.342
H -1.340 0.531 -5.306
C 1.741 -0.442 1.332
C 2.475 -0.882 2.427
N -0.045 -0.013 -0.902
C 0.386 -0.142 1.471
H -3.081 1.814 -3.674
N -1.810 1.078 -2.128
C -1.305 0.585 -4.232
C 0.511 -0.713 3.810
C 1.860 -1.024 3.665
C -0.680 0.323 -2.100
H 2.431 -1.368 4.516
C -2.203 1.245 -3.432
H -1.267 -0.009 2.812
H 0.742 -0.631 -0.981
H 0.033 -0.817 4.774
H -2.244 1.414 -1.283
H 0.525 -0.597 -3.680

Vibrational wavenumbers, cm⁻¹: 40, 50, 86, 101, 174, 222, 292, 319, 373, 410, 421, 495, 510, 591, 625, 642, 659, 672, 701, 717, 724, 756, 770, 806, 862, 866, 896, 910, 946, 988, 995, 1013, 1018, 1046, 1048, 1097, 1103, 1137, 1149, 1176, 1201, 1265, 1288, 1319, 1330, 1354, 1432, 1465, 1484, 1519, 1531, 1563, 1628, 1650, 1653, 1713, 3174, 3188, 3199, 3209, 3215, 3248, 3262, 3283, 3617, 3660
Zero-point energy: 501.6 kJ/mol
Entropy at 298.15 K (vibrations below 60 cm^-1 counted as 60): 443.0 J/(mol K)
Rotational constants (GHz): 2.484, 0.325, 0.291

### C#Cc1cc(/C(=N/O)N(CN)[C@H](C#C)CCc2ccn[nH]2)cnn1, C16H17N7O

41
C#Cc1cc(/C(=N/O)N(CN)[C@H](C#C)CCc2ccn[nH]2)cnn1
H 1.108 -1.843 2.435
O 0.324 -0.913 -2.962
C 2.164 2.767 1.516
C -0.418 0.127 -1.119
N 0.858 0.452 -0.721
C -1.566 0.557 -0.285
H -2.788 -1.164 -0.725
C 1.233 0.398 0.689
C -2.787 3.271 1.902
H 2.681 1.319 -1.080
H -2.847 5.214 3.068
N 1.480 1.786 -2.686
H 0.815 1.361 -3.316
C -2.808 4.306 2.519
H 2.530 3.708 1.847
C -1.567 1.740 0.421
C 1.747 1.699 1.145
C 0.522 -2.606 0.576
H -0.105 -1.507 -3.585
N -0.777 -0.466 -2.207
C -1.238 -3.583 -0.343
H 2.928 -0.406 1.765
H 2.324 -0.012 -2.188
C 1.573 -2.027 1.466
N -3.795 0.121 0.510
H -0.720 2.412 0.423
N -3.800 1.263 1.195
C 1.903 0.854 -1.685
C -0.749 -3.058 0.869
N 0.713 -2.882 -0.736
H 1.467 -2.575 -1.323
H 2.352 -2.774 1.636
H 1.063 2.608 -2.272
H -1.241 -3.024 1.825
H 2.844 -0.911 0.095
C -2.720 2.052 1.150
C 2.240 -0.736 0.988
H 0.325 0.189 1.258
C -2.726 -0.222 -0.200
H -2.192 -4.039 -0.545
N -0.351 -3.460 -1.324

Vibrational wavenumbers, cm⁻¹: 15, 27, 41, 48, 58, 64, 70, 90, 110, 118, 136, 152, 156, 166, 193, 236, 256, 260, 293, 317, 330, 339, 343, 363, 394, 398, 407, 463, 480, 483, 509, 512, 530, 547, 556, 616, 634, 651, 654, 667, 668, 672, 683, 692, 705, 750, 766, 798, 818, 855, 865, 894, 914, 934, 936, 943, 962, 981, 994, 1023, 1026, 1029, 1048, 1060, 1079, 1106, 1130, 1143, 1150, 1172, 1189, 1212, 1238, 1250, 1269, 1290, 1306, 1322, 1344, 1358, 1389, 1391, 1393, 1395, 1401, 1412, 1438, 1458, 1465, 1485, 1496, 1506, 1511, 1563, 1610, 1635, 1659, 1673, 2168, 2176, 3037, 3050, 3068, 3074, 3084, 3103, 3124, 3199, 3217, 3249, 3266, 3456, 3462, 3520, 3613, 3670, 3821
Zero-point energy: 840.3 kJ/mol
Entropy at 298.15 K (vibrations below 60 cm^-1 counted as 60): 665.6 J/(mol K)
Rotational constants (GHz): 0.317, 0.216, 0.180